# Acidities (calculated, gas phase, 298.15 K, ±0.02 eV)

## NS(=O)(=O)Cn1ncnn1

| ion formed | atom | deprotonation enthalpy (eV) |
| --- | --- | --- |
| [NH-]S(=O)(=O)Cn1ncnn1 | N | 14.436 |
| NS(=O)(=O)[CH-]n1ncnn1 | C | 14.984 |

## OB(O)c1ncn[nH]1

| ion formed | atom | deprotonation enthalpy (eV) |
| --- | --- | --- |
| OB(O)c1ncn[n-]1 | N | 14.822 |
| [O-]B(O)c1ncn[nH]1 | O | 14.993 |